## Calculated deprotonation enthalpies (gas phase, 298.15 K, machine-learned potential, ±0.5 kcal/mol)

### COC1NC(=O)NC1=O

ion formed: atom | deprotonation enthalpy (kcal/mol)
COC1NC(=O)[N-]C1=O: N | 337.4
COC1[N-]C(=O)NC1=O: N | 342.8
CO[c-]1[nH]c(=O)[nH]c1=O: C | 361.7

### COc1ccc(C2NC(=O)NC2=O)cc1

COc1ccc(C2NC(=O)[N-]C2=O)cc1: N | 339.4
COc1ccc(C2[N-]C(=O)NC2=O)cc1: N | 343.3
COc1ccc(-[c-]2[nH]c(=O)[nH]c2=O)cc1: C | 344.3

### CP(C)C1NC(=O)NC1=O

CP(C)C1NC(=O)[N-]C1=O: N | 338.3
CP(C)C1[N-]C(=O)NC1=O: N | 343.3
CP(C)[c-]1[nH]c(=O)[nH]c1=O: C | 348.5

### CS(=O)(=O)C1NC(=O)NC1=O

CS(=O)(=O)C1NC(=O)[N-]C1=O: N | 327.3
CS(=O)(=O)C1[N-]C(=O)NC1=O: N | 333.6
CS(=O)(=O)[c-]1[nH]c(=O)[nH]c1=O: C | 334.8
[CH2-]S(=O)(=O)C1NC(=O)NC1=O: C | 348.9

### CS(=O)C1NC(=O)NC1=O

CS(=O)C1NC(=O)[N-]C1=O: N | 329.8
CS(=O)C1[N-]C(=O)NC1=O: N | 336.5
CS(=O)[c-]1[nH]c(=O)[nH]c1=O: C | 342.0
[CH2-]S(=O)C1NC(=O)NC1=O: C | 355.6

### CSC1NC(=O)NC1=O

CSC1NC(=O)[N-]C1=O: N | 335.9
CSC1[N-]C(=O)NC1=O: N | 341.3
CS[c-]1[nH]c(=O)[nH]c1=O: C | 348.8

### Cc1ccc(C2NC(=O)NC2=O)cc1

Cc1ccc(C2NC(=O)[N-]C2=O)cc1: N | 339.3
Cc1ccc(-[c-]2[nH]c(=O)[nH]c2=O)cc1: C | 342.9
Cc1ccc(C2[N-]C(=O)NC2=O)cc1: N | 343.4

### NCC1NC(=O)NC1=O

NCC1NC(=O)[N-]C1=O: N | 338.3
NCC1[N-]C(=O)NC1=O: N | 343.2
NC[c-]1[nH]c(=O)[nH]c1=O: C | 357.1
[NH-]CC1NC(=O)NC1=O: N | 372.5

### Nc1ccc(C2NC(=O)NC2=O)cc1

Nc1ccc(C2NC(=O)[N-]C2=O)cc1: N | 340.2
Nc1ccc(C2[N-]C(=O)NC2=O)cc1: N | 344.7
Nc1ccc(-[c-]2[nH]c(=O)[nH]c2=O)cc1: C | 346.1
[NH-]c1ccc(C2NC(=O)NC2=O)cc1: N | 355.9

### O=C1NC(=O)C(B(O)O)N1

O=C1[N-]C(=O)C(B(O)O)N1: N | 335.3
O=c1[nH]c(=O)[c-](B(O)O)[nH]1: C | 336.6
O=C1[N-]C(B(O)O)C(=O)N1: N | 339.0
O=C1NC(=O)C(B([O-])O)N1: O | 340.5

### O=C1NC(=O)C(C(F)(F)F)N1

O=C1[N-]C(=O)C(C(F)(F)F)N1: N | 331.7
O=C1[N-]C(C(F)(F)F)C(=O)N1: N | 336.1
O=c1[nH]c(=O)[c-](C(F)(F)F)[nH]1: C | 341.8

### O=C1NC(=O)C(C(F)F)N1

O=C1[N-]C(=O)C(C(F)F)N1: N | 334.2
O=C1[N-]C(C(F)F)C(=O)N1: N | 340.4
O=c1[nH]c(=O)[c-](C(F)F)[nH]1: C | 343.5